# Computed conformers of CCOC(=O)/C=C/c1ccc(Cl)cc1 (gas phase, atoms numbered as in the SMILES, hydrogens last, ±0.4 kJ/mol)

conformer,shape,relative energy (kJ/mol)
1,C1-C2-O3-C4 -180°; C2-O3-C4-O5 0°; O3-C4-C6-C7 180°; C6-C7-C8-C9 -178°,0.00
2,C1-C2-O3-C4 -82°; C2-O3-C4-O5 -1°; O3-C4-C6-C7 180°; C6-C7-C8-C9 -176°,0.33
3,C1-C2-O3-C4 -180°; C2-O3-C4-O5 0°; O3-C4-C6-C7 0°; C6-C7-C8-C9 178°,2.73
4,C1-C2-O3-C4 81°; C2-O3-C4-O5 1°; O3-C4-C6-C7 1°; C6-C7-C8-C9 -5°,3.23